## Electron affinities of radicals, computed (gas phase, 298.15 K, machine-learned potential, ±0.5 kcal/mol)

radical	anion	electron affinity (kcal/mol)
C=COC(=O)CC[NH]	C=COC(=O)CC[NH-]	26.8
C=COC(=O)[CH]C1CC1	C=COC(=O)[CH-]C1CC1	43.0
C=COC(=O)[CH]CC	C=COC(=O)[CH-]CC	45.3
C=COC(=O)C[CH]C(=O)O	C=COC(=O)C[CH-]C(=O)O	46.5
C=COC(=O)C[CH]C(C)=O	C=COC(=O)C[CH-]C(C)=O	47.9
C=COC(=O)[CH]C(C)(C)C	C=COC(=O)[CH-]C(C)(C)C	48.0
[CH2]C(=O)CCC(=O)OC=C	C=COC(=O)CCC([CH2-])=O	49.0
C=COC(=O)[CH]CN	C=COC(=O)[CH-]CN	50.0
C=COC(=O)[CH]C1CO1	C=COC(=O)[CH-]C1CO1	54.2
C=COC(=O)[CH]CC(C)=O	C=COC(=O)[CH-]CC(C)=O	55.6
C=COC(=O)[CH]CC(=O)O	C=COC(=O)[CH-]CC(=O)O	60.9
C=COC(=O)[CH]C(=O)OC	C=COC(=O)[CH-]C(=O)OC	69.0
C=COC(=O)CCC([O])=O	C=COC(=O)CCC(=O)[O-]	84.9